**Calculated bond strengths of CNC(=O)CP(C)C (gas phase, 298.15 K, from a machine-learned potential, ±1.9 kJ/mol)**

| bond | radicals formed | bond dissociation enthalpy (kJ/mol) |
| --- | --- | --- |
| N-H | C[N]C(=O)CP(C)C + hydrogen atom ([H]) | 446 |
| C-H | [CH2]P(C)CC(=O)NC + hydrogen atom ([H]) | 404 |
| C-N | C[NH] + CP(C)C[C]=O | 402 |
| C-N | methyl radical ([CH3]) + CP(C)CC([NH])=O | 395 |
| C-H | [CH2]NC(=O)CP(C)C + hydrogen atom ([H]) | 391 |
| C-H | CNC(=O)[CH]P(C)C + hydrogen atom ([H]) | 390 |
| C-C | CN[C]=O + [CH2]P(C)C | 351 |
| C-P | CNC(=O)C[P]C + methyl radical ([CH3]) | 311 |
| C-P | [CH2]C(=O)NC + C[P]C | 297 |